# Geometry (calculated, gas phase, Å, at the energy minimum)

## O=C(O)[C@H]1C[C@@H]([N+](=O)[O-])CCC1=O, C7H9NO5

Rotational constants (GHz): 1.426, 0.504, 0.425

22
C7H9NO5
C -1.046 -1.187 -0.099
C -2.403 0.878 0.142
H -4.201 1.019 -0.332
C 0.099 1.008 0.294
O -1.966 -1.787 0.399
C 1.392 0.361 -0.178
H 1.548 0.520 -1.243
N 2.547 1.067 0.474
H 0.020 0.914 1.377
O 2.638 0.984 1.688
O -3.392 0.694 -0.747
H 1.394 -1.218 1.257
C 1.442 -1.117 0.173
H 0.224 -2.886 -0.181
H 0.359 -1.796 -1.567
H 0.093 2.071 0.053
H 2.382 -1.553 -0.163
C 0.262 -1.841 -0.479
O 3.313 1.680 -0.253
C -1.097 0.318 -0.366
H -1.058 0.451 -1.451
O -2.549 1.420 1.203

## CCc1cnc(Cl)cn1, C6H7ClN2

Rotational constants (GHz): 4.635, 0.709, 0.647

16
C6H7ClN2
H 1.579 -0.827 -1.481
H 1.315 -1.886 -0.101
C 0.833 -1.166 -0.761
C -0.477 2.071 1.497
H 0.003 -2.701 -2.045
C -0.797 0.763 1.862
H -1.397 0.564 2.739
C 0.376 -0.002 0.065
N -0.373 -0.269 1.146
C 0.681 1.313 -0.271
H 1.288 1.536 -1.138
H -0.810 -1.140 -2.176
C -0.336 -1.833 -1.482
N 0.255 2.360 0.443
Cl -1.056 3.379 2.465
H -1.083 -2.159 -0.762

## O/N=C(/S)CCF, C3H6FNOS

Rotational constants (GHz): 2.654, 1.430, 0.984

13
C3H6FNOS
N 0.135 1.483 -0.860
C -0.312 -0.853 -0.175
S -2.219 1.105 0.218
C -0.641 0.599 -0.358
H 0.041 -0.678 1.952
H -2.027 2.407 -0.030
H 0.226 -1.212 -1.050
H -1.230 -1.429 -0.063
C 0.549 -1.043 1.060
H 1.506 -0.540 0.948
H 1.819 1.653 -1.633
O 1.364 0.905 -1.242
F 0.790 -2.397 1.234